**Bond strengths (computed, gas phase, 298.15 K, ±1.9 kJ/mol)**

CN1CCC(C=O)C1

bond,radicals formed,bond dissociation enthalpy (kJ/mol)
C-N,[CH3] (methyl radical) + O=CC1CC[N]C1,325
C-C,CN1C[CH]CC1 + [CH]=O (formyl radical),341
C-H,CN1CC[C](C=O)C1 + [H] (hydrogen atom),363
C-H,CN1CCC([C]=O)C1 + [H] (hydrogen atom),373
C-H,CN1[CH]C(C=O)CC1 + [H] (hydrogen atom),375
C-H,CN1[CH]CC(C=O)C1 + [H] (hydrogen atom),382
C-H,[CH2]N1CCC(C=O)C1 + [H] (hydrogen atom),390
C-H,CN1C[CH]C(C=O)C1 + [H] (hydrogen atom),409

CN1CCC(CN)C1

bond,radicals formed,bond dissociation enthalpy (kJ/mol)
C-N,[CH3] (methyl radical) + NCC1CC[N]C1,325
C-C,CN1C[CH]CC1 + [CH2]N,335
C-N,[CH2]C1CCN(C)C1 + [NH2] (amino radical),359
C-H,CN1CCC([CH]N)C1 + [H] (hydrogen atom),379
C-H,CN1[CH]C(CN)CC1 + [H] (hydrogen atom),379
C-H,CN1[CH]CC(CN)C1 + [H] (hydrogen atom),380
C-H,[CH2]N1CCC(CN)C1 + [H] (hydrogen atom),387
C-H,CN1CC[C](CN)C1 + [H] (hydrogen atom),404
C-H,CN1C[CH]C(CN)C1 + [H] (hydrogen atom),410
N-H,CN1CCC(C[NH])C1 + [H] (hydrogen atom),416

CN1CCC(F)C1

bond,radicals formed,bond dissociation enthalpy (kJ/mol)
C-N,[CH3] (methyl radical) + FC1CC[N]C1,323
C-H,CN1[CH]C(F)CC1 + [H] (hydrogen atom),369
C-H,CN1[CH]CC(F)C1 + [H] (hydrogen atom),382
C-H,[CH2]N1CCC(F)C1 + [H] (hydrogen atom),386
C-H,CN1C[CH]C(F)C1 + [H] (hydrogen atom),415
C-H,CN1CC[C](F)C1 + [H] (hydrogen atom),416
C-F,CN1C[CH]CC1 + [F] (fluorine atom),472

CN1CCC(N)C1

bond,radicals formed,bond dissociation enthalpy (kJ/mol)
C-N,[CH3] (methyl radical) + NC1CC[N]C1,324
C-N,CN1C[CH]CC1 + [NH2] (amino radical),355
C-H,CN1[CH]CC(N)C1 + [H] (hydrogen atom),381
C-H,CN1[CH]C(N)CC1 + [H] (hydrogen atom),382
C-H,CN1CC[C](N)C1 + [H] (hydrogen atom),385
C-H,[CH2]N1CCC(N)C1 + [H] (hydrogen atom),388
C-H,CN1C[CH]C(N)C1 + [H] (hydrogen atom),413
N-H,CN1CCC([NH])C1 + [H] (hydrogen atom),418